# Computed electron affinities of radicals (isolated molecules, 298.15 K, ±0.5 kcal/mol)

radical: anion, electron affinity (kcal/mol)
C=Cc1ccc2c([O])c[nH]c2c1: C=Cc1ccc2c([O-])c[nH]c2c1, 38.8
[CH2]C(=O)OC1CCCC1c1ccccc1: [CH2-]C(=O)OC1CCCC1c1ccccc1, 44.1
C#Cc1cccc(C([CH2])=O)n1: C#Cc1cccc(C([CH2-])=O)n1, 49.4